## Calculated conformers (gas phase, atoms numbered as in the SMILES, hydrogens last, ±0.4 kJ/mol)

### CC[C@@H]1NC[C@@H]1OC[C@@H]1CCNC1

conformer  shape                                                                    energy above the lowest (kJ/mol)
1          C1-C2-C3-N4 175°; C5-C6-O7-C8 82°; C6-O7-C8-C9 -176°; O7-C8-C9-C10 55°   0.00
2          C1-C2-C3-N4 175°; C5-C6-O7-C8 80°; C6-O7-C8-C9 180°; O7-C8-C9-C10 177°   1.08
3          C1-C2-C3-N4 -69°; C5-C6-O7-C8 174°; C6-O7-C8-C9 177°; O7-C8-C9-C10 54°   1.51
4          C1-C2-C3-N4 -64°; C5-C6-O7-C8 82°; C6-O7-C8-C9 -177°; O7-C8-C9-C10 -59°  3.43

### CC[C@@H]1NC[C@@H]1OC[C@H]1CCNC1

conformer  shape                                                                     energy above the lowest (kJ/mol)
1          C1-C2-C3-N4 -70°; C5-C6-O7-C8 174°; C6-O7-C8-C9 179°; O7-C8-C9-C10 -55°   0.00
2          C1-C2-C3-N4 -71°; C5-C6-O7-C8 73°; C6-O7-C8-C9 -179°; O7-C8-C9-C10 67°    1.36
3          C1-C2-C3-N4 -71°; C5-C6-O7-C8 75°; C6-O7-C8-C9 -179°; O7-C8-C9-C10 -177°  3.77
4          C1-C2-C3-N4 -72°; C5-C6-O7-C8 73°; C6-O7-C8-C9 179°; O7-C8-C9-C10 67°     4.25
5          C1-C2-C3-N4 46°; C5-C6-O7-C8 76°; C6-O7-C8-C9 -179°; O7-C8-C9-C10 -176°   4.80